Calculated conformers (isolated molecules, atoms numbered as in the SMILES, hydrogens last, ±0.004 eV)

**O[C@@H](c1ccnnn1)c1nnsn1**

conformer  shape                                                                                    relative energy (eV)
1          H14-O1-C2-C3 -24°; O1-C2-C3-C4 -165°; O1-C2-C9-N10 159°; hydrogen bond O1-H···N8 2.05 Å  0.000
2          H14-O1-C2-C3 173°; O1-C2-C3-C4 7°; O1-C2-C9-N10 -80°                                     0.058
3          H14-O1-C2-C3 -120°; O1-C2-C3-C4 33°; O1-C2-C9-N10 170°; hydrogen bond O1-H···N13 2.10 Å  0.090
4          H14-O1-C2-C3 73°; O1-C2-C3-C4 38°; O1-C2-C9-N10 -69°                                     0.104

**O[C@@H](c1ccnnn1)n1ncc(C(F)(F)F)n1**

conformer  shape                                                                                                         relative energy (eV)
1          H18-O1-C2-C3 -17°; O1-C2-C3-C4 -175°; O1-C2-N9-N10 123°; C11-C12-C13-F14 14°; hydrogen bond O1-H···N8 2.02 Å  0.000
2          H18-O1-C2-C3 172°; O1-C2-C3-C4 15°; O1-C2-N9-N10 -87°; C11-C12-C13-F14 -122°                                  0.044
3          H18-O1-C2-C3 171°; O1-C2-C3-C4 21°; O1-C2-N9-N10 89°; C11-C12-C13-F14 113°                                    0.045
4          H18-O1-C2-C3 -71°; O1-C2-C3-C4 62°; O1-C2-N9-N10 132°; C11-C12-C13-F14 1°                                     0.117

**O[C@@H](c1ccsc1)[C@@H]1C[C@@H]2CCC[C@@H]2CS1**

conformer  shape                                                                                                                   relative energy (eV)
1          H17-O1-C2-C3 -164°; O1-C2-C3-C4 50°; O1-C2-C8-C9 -177°; C2 on C8 equatorial; C11 on C10 equatorial; C13 on C14 axial    0.000
2          H17-O1-C2-C3 -73°; O1-C2-C3-C4 -179°; O1-C2-C8-C9 66°                                                                   0.000
3          H17-O1-C2-C3 -165°; O1-C2-C3-C4 -146°; O1-C2-C8-C9 -175°; C2 on C8 equatorial; C11 on C10 equatorial; C13 on C14 axial  0.011
4          H17-O1-C2-C3 -176°; O1-C2-C3-C4 50°; O1-C2-C8-C9 177°                                                                   0.014
5          H17-O1-C2-C3 -74°; O1-C2-C3-C4 -179°; O1-C2-C8-C9 65°                                                                   0.023

**O[C@@H](c1ccsc1)[C@@H]1C[C@H]2CCC[C@H]2CS1**

conformer  shape                                                                                                                 relative energy (eV)
1          H17-O1-C2-C3 -164°; O1-C2-C3-C4 50°; O1-C2-C8-C9 -176°; C2 on C8 equatorial; C11 on C10 axial; C13 on C14 equatorial  0.000
2          H17-O1-C2-C3 -177°; O1-C2-C3-C4 50°; O1-C2-C8-C9 178°                                                                 0.005
3          H17-O1-C2-C3 -73°; O1-C2-C3-C4 -177°; O1-C2-C8-C9 70°                                                                 0.013
4          H17-O1-C2-C3 -77°; O1-C2-C3-C4 -176°; O1-C2-C8-C9 73°                                                                 0.037